Calculated reaction energies (isolated molecules, 298.15 K, ±0.8 kcal/mol):

reaction: type, ΔH (kcal/mol)
Nc1cc(O)no1 + O[N+](=O)[O-] → Nc1onc(O)c1[N+](=O)[O-] + O: nitration of the aromatic ring with nitric acid, -32.5
CC(=O)COC(=O)NCOC(C)=O + CO → COC(C)(O)COC(=O)NCOC(C)=O: addition of methanol to the carbonyl group, -10.8
NCc1cccc2ccc([N+](=O)[O-])cc12 + ClCl → NCc1cccc2c(Cl)cc([N+](=O)[O-])cc12 + Cl: chlorination of the aromatic ring, -28.1
CC12CCOCCC1C2 + ClCl → CC12CC(Cl)OCCC1C2 + Cl: chlorination of a saturated carbon, -32.2
C#Cc1cc(-c2ccc(OC)cc2)on1 + C → C#C + COc1ccc(-c2cc(C)no2)cc1: exchange of groups with methane, 3.4
NC(=O)CC(=O)c1cccc([N+](=O)[O-])c1 + 3 [H][H] → NC(=O)CC(=O)c1cccc(N)c1 + 2 O: reduction of the nitro group with hydrogen, -111.5